Calculated reaction enthalpies from bond strengths (gas phase, 298.15 K, bond dissociation enthalpies in kJ/mol, from a machine-learned potential, ±2 kJ/mol):

CCC(C)C(C)=O + bromine (BrBr) -> CC(=O)Br + CCC(C)Br; broken C-C in CCC(C)C(C)=O 341.9, Br-Br in bromine (BrBr) 192.5; formed C-Br in CC(=O)Br 290.0, C-Br in CCC(C)Br 299.8; ΔH 534.4 - 589.8 = -55.4 kJ/mol

CCC(C)C(N)=O + ammonia (N) -> hydrazine (NN) + CCC(C)C=O; broken N-C in CCC(C)C(N)=O 413.3, N-H in ammonia (N) 448.6; formed N-N in hydrazine (NN) 273.5, C-H in CCC(C)C=O 372.5; ΔH 861.9 - 646.0 = 215.9 kJ/mol